# Bonds broken and formed, computed (isolated molecules, 298.15 K, bond dissociation enthalpies in kJ/mol, machine-learned potential, ±2 kJ/mol)

NC(=O)c1cccc(O)n1 + [H][H] (hydrogen) → O (water) + NC(=O)c1ccccn1 (2-carbamoylpyridine); broken O-C in NC(=O)c1cccc(O)n1 480.1, H-H in [H][H] (hydrogen) 435.4; formed O-H in O (water) 496.4, C-H in NC(=O)c1ccccn1 (2-carbamoylpyridine) 452.6; ΔH 915.5 - 949.0 = -33.5 kJ/mol